## Calculated vibrations of CC(=O)[C@]12CCC[C@@H](B(O)O)[C@H]1CN2, C9H16BNO3 (gas phase, harmonic)

Vibrational wavenumbers, cm⁻¹: 23, 58, 63, 94, 120, 152, 163, 202, 234, 295, 318, 343, 367, 402, 422, 462, 482, 503, 530, 582, 596, 608, 630, 651, 732, 799, 851, 882, 890, 918, 938, 948, 965, 978, 1006, 1010, 1016, 1026, 1040, 1080, 1087, 1124, 1147, 1168, 1173, 1216, 1226, 1254, 1262, 1279, 1304, 1320, 1340, 1355, 1363, 1374, 1380, 1394, 1399, 1414, 1437, 1470, 1482, 1496, 1500, 1506, 1518, 1757, 2970, 3003, 3019, 3031, 3040, 3041, 3044, 3056, 3079, 3092, 3108, 3116, 3163, 3499, 3894, 3898
Zero-point energy: 6.954 eV
Entropy at 298.15 K (vibrations below 60 cm^-1 counted as 60): 489.2 J/(mol K)
Rotational constants (GHz): 1.115, 0.485, 0.436